# Conformers (computed, isolated molecules, atoms numbered as in the SMILES, hydrogens last, ±0.1 kcal/mol)

## CCOC(=O)/C=C/C(=O)OC

conformer,shape,energy above the lowest (kcal/mol)
1,C1-C2-O3-C4 180°; C2-O3-C4-O5 0°; O3-C4-C6-C7 -179°; C6-C7-C8-O9 0°; C7-C8-O10-C11 -180°,0.00
2,C1-C2-O3-C4 83°; C2-O3-C4-O5 1°; O3-C4-C6-C7 -179°; C6-C7-C8-O9 0°; C7-C8-O10-C11 -180°,0.10
3,C1-C2-O3-C4 -180°; C2-O3-C4-O5 0°; O3-C4-C6-C7 0°; C6-C7-C8-O9 0°; C7-C8-O10-C11 180°,0.58
4,C1-C2-O3-C4 180°; C2-O3-C4-O5 0°; O3-C4-C6-C7 180°; C6-C7-C8-O9 -180°; C7-C8-O10-C11 180°,0.62
5,C1-C2-O3-C4 -82°; C2-O3-C4-O5 -1°; O3-C4-C6-C7 179°; C6-C7-C8-O9 180°; C7-C8-O10-C11 -180°,0.71

## CCOC(=O)/C=C\C(=O)OC

conformer,shape,energy above the lowest (kcal/mol)
1,C1-C2-O3-C4 81°; C2-O3-C4-O5 6°; O3-C4-C6-C7 83°; C6-C7-C8-O9 4°; C7-C8-O10-C11 -179°,0.00
2,C1-C2-O3-C4 180°; C2-O3-C4-O5 0°; O3-C4-C6-C7 175°; C6-C7-C8-O9 103°; C7-C8-O10-C11 176°,0.20
3,C1-C2-O3-C4 82°; C2-O3-C4-O5 1°; O3-C4-C6-C7 -176°; C6-C7-C8-O9 -102°; C7-C8-O10-C11 -177°,0.27
4,C1-C2-O3-C4 179°; C2-O3-C4-O5 5°; O3-C4-C6-C7 43°; C6-C7-C8-O9 -133°; C7-C8-O10-C11 -178°,1.00

## CCOC(=O)/C=C/CC#N

conformer,shape,energy above the lowest (kcal/mol)
1,C1-C2-O3-C4 -180°; C2-O3-C4-O5 0°; O3-C4-C6-C7 180°; C6-C7-C8-C9 0°,0.00
2,C1-C2-O3-C4 83°; C2-O3-C4-O5 1°; O3-C4-C6-C7 -179°; C6-C7-C8-C9 0°,0.11
3,C1-C2-O3-C4 -179°; C2-O3-C4-O5 0°; O3-C4-C6-C7 0°; C6-C7-C8-C9 0°,1.02
4,C1-C2-O3-C4 179°; C2-O3-C4-O5 1°; O3-C4-C6-C7 177°; C6-C7-C8-C9 122°,1.26
5,C1-C2-O3-C4 83°; C2-O3-C4-O5 0°; O3-C4-C6-C7 -177°; C6-C7-C8-C9 -123°,1.35

## CCOC(=O)/C=C\CC#N

conformer,shape,energy above the lowest (kcal/mol)
1,C1-C2-O3-C4 179°; C2-O3-C4-O5 0°; O3-C4-C6-C7 172°; C6-C7-C8-C9 -155°,0.00
2,C1-C2-O3-C4 -178°; C2-O3-C4-O5 0°; O3-C4-C6-C7 -170°; C6-C7-C8-C9 135°,0.07
3,C1-C2-O3-C4 83°; C2-O3-C4-O5 1°; O3-C4-C6-C7 174°; C6-C7-C8-C9 -154°,0.10
4,C1-C2-O3-C4 82°; C2-O3-C4-O5 1°; O3-C4-C6-C7 171°; C6-C7-C8-C9 -146°,0.12
5,C1-C2-O3-C4 83°; C2-O3-C4-O5 1°; O3-C4-C6-C7 -170°; C6-C7-C8-C9 151°,0.16

## CCOC(=O)/C=C/CC(=O)O

conformer,shape,energy above the lowest (kcal/mol)
1,C1-C2-O3-C4 -179°; C2-O3-C4-O5 0°; O3-C4-C6-C7 179°; C6-C7-C8-C9 131°; C7-C8-C9-O10 11°,0.00
2,C1-C2-O3-C4 81°; C2-O3-C4-O5 1°; O3-C4-C6-C7 175°; C6-C7-C8-C9 127°; C7-C8-C9-O10 3°,0.07
3,C1-C2-O3-C4 -83°; C2-O3-C4-O5 0°; O3-C4-C6-C7 178°; C6-C7-C8-C9 130°; C7-C8-C9-O10 8°,0.08
4,C1-C2-O3-C4 178°; C2-O3-C4-O5 -1°; O3-C4-C6-C7 -3°; C6-C7-C8-C9 131°; C7-C8-C9-O10 8°,0.23

## CCOC(=O)/C=C\CC(=O)O

conformer,shape,energy above the lowest (kcal/mol)
1,C1-C2-O3-C4 -176°; C2-O3-C4-O5 -1°; O3-C4-C6-C7 160°; C6-C7-C8-C9 93°; C7-C8-C9-O10 101°; hydrogen bond O11-H···O5 1.78 Å,0.00
2,C1-C2-O3-C4 -81°; C2-O3-C4-O5 -2°; O3-C4-C6-C7 161°; C6-C7-C8-C9 92°; C7-C8-C9-O10 101°; hydrogen bond O11-H···O5 1.77 Å,0.16
3,C1-C2-O3-C4 -178°; C2-O3-C4-O5 0°; O3-C4-C6-C7 -179°; C6-C7-C8-C9 178°; C7-C8-C9-O10 2°,0.44
4,C1-C2-O3-C4 83°; C2-O3-C4-O5 1°; O3-C4-C6-C7 178°; C6-C7-C8-C9 -175°; C7-C8-C9-O10 -1°,0.55